## Deprotonation enthalpies of Cc1cnoc1CCO, calculated (isolated molecules, 298.15 K, from a machine-learned potential, ±2 kJ/mol)

| ion formed | atom | deprotonation enthalpy (kJ/mol) |
| --- | --- | --- |
| Cc1cnoc1CC[O-] | O | 1526 |